Electron affinities of radicals, calculated (gas phase, 298.15 K, ±0.6 kcal/mol):

radical	anion	electron affinity (kcal/mol)
c1cc(CCc2nnc3c(n2)CC[N]CC3)cnn1	c1cc(CCc2nnc3c(n2)CC[N-]CC3)cnn1	38.1
c1cc(CCc2ncoc2[N]c2ncno2)c2ccsc2c1	c1cc(CCc2ncoc2[N-]c2ncno2)c2ccsc2c1	68.5
C1=N[N]C(CCCC2CCCCCC2)=C1	c1cc(CCCC2CCCCCC2)[n-]n1	70.3
C1=N[N]c2cccc(CCc3ccns3)c21	c1cc(CCc2ccns2)c2cn[n-]c2c1	70.3